# Conformers, computed (gas phase, atoms numbered as in the SMILES, hydrogens last, ±0.004 eV)

## NS(=O)(=O)c1ccoc1

| conformer | shape | energy above the lowest (eV) |
| --- | --- | --- |
| 1 | H10-N1-S2-O3 116°; N1-S2-C5-C6 68° | 0.000 |
| 2 | H10-N1-S2-O3 -50°; N1-S2-C5-C6 76° | 0.014 |
| 3 | H10-N1-S2-O3 -130°; N1-S2-C5-C6 -180° | 0.040 |

## NS(=O)(=O)c1ccoc1CC(=O)c1ccnnc1

| conformer | shape | energy above the lowest (eV) |
| --- | --- | --- |
| 1 | H19-N1-S2-O3 42°; N1-S2-C5-C6 83°; O8-C9-C10-C11 -114°; C9-C10-C11-O12 0°; C10-C11-C13-C14 177°; hydrogen bond N1-H···O12 2.13 Å | 0.000 |
| 2 | H19-N1-S2-O3 -171°; N1-S2-C5-C6 -83°; O8-C9-C10-C11 113°; C9-C10-C11-O12 0°; C10-C11-C13-C14 -5°; hydrogen bond N1-H···O12 2.15 Å | 0.013 |
| 3 | H19-N1-S2-O3 -167°; N1-S2-C5-C6 77°; O8-C9-C10-C11 -114°; C9-C10-C11-O12 -3°; C10-C11-C13-C14 -178°; hydrogen bond N1-H···O12 2.26 Å | 0.049 |
| 4 | H19-N1-S2-O3 -44°; N1-S2-C5-C6 -99°; O8-C9-C10-C11 88°; C9-C10-C11-O12 80°; C10-C11-C13-C14 -168°; hydrogen bond N1-H···O12 2.11 Å | 0.070 |
| 5 | H19-N1-S2-O3 -52°; N1-S2-C5-C6 99°; O8-C9-C10-C11 -88°; C9-C10-C11-O12 -80°; C10-C11-C13-C14 -15°; hydrogen bond N1-H···O12 2.12 Å | 0.078 |